## Calculated deprotonation enthalpies (isolated molecules, 298.15 K, ±0.5 kcal/mol)

### CC(=O)CCCN

| ion formed | atom | deprotonation enthalpy (kcal/mol) |
| --- | --- | --- |
| [CH2-]C(=O)CCCN | C | 364.1 |
| CC(=O)[CH-]CCN | C | 364.9 |

### CC(=O)CCCNC(C)=O

| ion formed | atom | deprotonation enthalpy (kcal/mol) |
| --- | --- | --- |
| CC(=O)[CH-]CCNC(C)=O | C | 349.3 |
| [CH2-]C(=O)CCCNC(C)=O | C | 351.1 |
| CC(=O)CCC[N-]C(C)=O | N | 354.8 |
| [CH2-]C(=O)NCCCC(C)=O | C | 370.4 |

### CC(=O)CCCS(C)(=O)=O

| ion formed | atom | deprotonation enthalpy (kcal/mol) |
| --- | --- | --- |
| CC(=O)[CH-]CCS(C)(=O)=O | C | 352.4 |
| [CH2-]C(=O)CCCS(C)(=O)=O | C | 354.1 |
| CC(=O)CC[CH-]S(C)(=O)=O | C | 365.3 |
| [CH2-]S(=O)(=O)CCCC(C)=O | C | 365.8 |

### CC(=O)CCCS(C)=O

| ion formed | atom | deprotonation enthalpy (kcal/mol) |
| --- | --- | --- |
| CC(=O)[CH-]CCS(C)=O | C | 354.3 |
| [CH2-]C(=O)CCCS(C)=O | C | 358.8 |
| [CH2-]S(=O)CCCC(C)=O | C | 370.5 |
| CC(=O)CC[CH-]S(C)=O | C | 372.9 |